**Calculated vibrations (isolated molecules, harmonic)**

NN[C@]12C[C@H]3CCC[C@H]3CC[C@H]1[C@H](C(F)F)CCCS2, C15H26F2N2S

Frequencies (harmonic, cm-1): 11, 65, 80, 106, 124, 138, 160, 184, 191, 198, 220, 233, 247, 266, 286, 300, 308, 324, 337, 352, 370, 383, 422, 439, 474, 485, 521, 531, 559, 587, 624, 638, 689, 707, 718, 747, 809, 831, 843, 861, 871, 874, 887, 899, 926, 938, 944, 956, 966, 975, 978, 1018, 1030, 1036, 1052, 1059, 1070, 1078, 1112, 1118, 1129, 1140, 1152, 1156, 1173, 1186, 1196, 1208, 1221, 1234, 1240, 1255, 1273, 1283, 1285, 1300, 1306, 1317, 1326, 1330, 1332, 1344, 1347, 1348, 1352, 1369, 1382, 1391, 1400, 1402, 1405, 1407, 1413, 1419, 1435, 1467, 1472, 1486, 1491, 1495, 1500, 1502, 1509, 1513, 1518, 1676, 3001, 3013, 3017, 3018, 3022, 3026, 3031, 3037, 3038, 3040, 3051, 3056, 3057, 3064, 3072, 3074, 3091, 3095, 3096, 3098, 3099, 3104, 3158, 3409, 3515, 3560
Zero-point energy: 11.102 eV
Entropy at 298.15 K (vibrations below 60 cm^-1 counted as 60): 571.6 J/(mol K)
Rotational constants (GHz): 0.416, 0.258, 0.187

NN[C@]12C[C@H]3CCC[C@H]3CC[C@H]1[C@@H](C(F)F)CCCS2, C15H26F2N2S

Frequencies (harmonic, cm-1): 41, 51, 71, 88, 98, 126, 140, 158, 183, 207, 211, 230, 236, 239, 249, 266, 281, 310, 329, 364, 386, 405, 434, 475, 488, 509, 512, 550, 560, 568, 589, 631, 672, 692, 711, 748, 758, 782, 844, 863, 872, 879, 888, 920, 937, 943, 957, 964, 968, 980, 986, 1012, 1030, 1040, 1053, 1060, 1077, 1096, 1106, 1111, 1127, 1151, 1163, 1171, 1174, 1183, 1203, 1204, 1213, 1232, 1241, 1259, 1268, 1283, 1298, 1298, 1305, 1309, 1317, 1327, 1330, 1343, 1346, 1350, 1354, 1359, 1369, 1382, 1388, 1391, 1395, 1400, 1403, 1423, 1431, 1475, 1491, 1492, 1493, 1496, 1497, 1504, 1506, 1513, 1525, 1693, 3004, 3020, 3021, 3024, 3028, 3036, 3039, 3042, 3042, 3045, 3052, 3055, 3057, 3066, 3073, 3078, 3084, 3089, 3098, 3105, 3110, 3118, 3127, 3453, 3528, 3556
Zero-point energy: 11.094 eV
Entropy at 298.15 K (vibrations below 60 cm^-1 counted as 60): 582.5 J/(mol K)
Rotational constants (GHz): 0.422, 0.261, 0.201

O=[N+]([O-])[C@H]1NCCC[C@@H]1Oc1ccccc1S(=O)(=O)c1nnns1, C12H13N5O5S2

Frequencies (harmonic, cm-1): 28, 40, 44, 52, 61, 71, 80, 106, 134, 147, 163, 173, 194, 216, 235, 279, 288, 303, 326, 332, 343, 364, 399, 414, 448, 480, 502, 527, 547, 567, 582, 593, 606, 613, 644, 660, 662, 702, 719, 738, 752, 774, 792, 843, 847, 861, 882, 915, 919, 921, 956, 979, 1004, 1008, 1025, 1059, 1064, 1086, 1094, 1109, 1133, 1161, 1165, 1185, 1203, 1205, 1232, 1252, 1258, 1276, 1294, 1308, 1317, 1330, 1347, 1358, 1361, 1383, 1393, 1396, 1415, 1422, 1441, 1486, 1498, 1508, 1517, 1525, 1531, 1604, 1631, 1640, 3038, 3043, 3063, 3081, 3094, 3101, 3112, 3123, 3195, 3211, 3222, 3225, 3595
Zero-point energy: 7.325 eV
Entropy at 298.15 K (vibrations below 60 cm^-1 counted as 60): 630.0 J/(mol K)
Rotational constants (GHz): 0.299, 0.214, 0.154

OCCC[P@](CCO)c1nnon1, C6H12N3O3P

Frequencies (harmonic, cm-1): 39, 61, 64, 91, 121, 128, 160, 188, 199, 247, 287, 302, 312, 351, 431, 452, 487, 524, 639, 648, 656, 699, 706, 742, 787, 845, 856, 915, 929, 960, 1002, 1029, 1041, 1050, 1054, 1102, 1104, 1159, 1195, 1205, 1223, 1235, 1279, 1322, 1330, 1392, 1410, 1411, 1420, 1427, 1437, 1463, 1473, 1492, 1512, 1512, 1520, 3018, 3029, 3035, 3038, 3043, 3082, 3092, 3098, 3102, 3114, 3675, 3779
Zero-point energy: 5.377 eV
Entropy at 298.15 K (vibrations below 60 cm^-1 counted as 60): 491.9 J/(mol K)
Rotational constants (GHz): 1.247, 0.424, 0.347

CS(=O)(=O)[C@]1(B(O)O)C[C@H]2C[C@H](F)CN[C@]2(N)CCC[C@@H]1N, C12H25BFN3O4S

Frequencies (harmonic, cm-1): 44, 54, 72, 104, 109, 123, 133, 158, 167, 195, 202, 206, 223, 233, 250, 256, 269, 281, 300, 313, 326, 337, 338, 350, 371, 394, 406, 424, 432, 453, 490, 501, 511, 524, 542, 547, 564, 584, 594, 618, 690, 712, 750, 770, 780, 806, 828, 834, 853, 862, 887, 894, 918, 937, 950, 961, 974, 987, 992, 1007, 1024, 1037, 1048, 1059, 1072, 1079, 1098, 1114, 1120, 1132, 1138, 1145, 1160, 1166, 1201, 1210, 1234, 1246, 1265, 1279, 1300, 1314, 1324, 1329, 1339, 1355, 1359, 1364, 1370, 1374, 1383, 1387, 1393, 1403, 1405, 1412, 1422, 1427, 1435, 1452, 1467, 1481, 1488, 1489, 1492, 1496, 1506, 1527, 1661, 1663, 3005, 3011, 3022, 3035, 3040, 3047, 3060, 3063, 3063, 3083, 3084, 3085, 3100, 3101, 3104, 3132, 3166, 3200, 3496, 3500, 3506, 3580, 3590, 3650, 3842
Zero-point energy: 10.948 eV
Entropy at 298.15 K (vibrations below 60 cm^-1 counted as 60): 622.0 J/(mol K)
Rotational constants (GHz): 0.418, 0.214, 0.196

CS(=O)(=O)[C@]1(B(O)O)C[C@H]2C[C@H](F)CN[C@@]2(N)CCC[C@@H]1N, C12H25BFN3O4S

Frequencies (harmonic, cm-1): 31, 50, 72, 81, 90, 96, 132, 164, 184, 190, 205, 211, 223, 233, 264, 267, 280, 298, 303, 326, 336, 352, 368, 380, 393, 399, 419, 432, 438, 450, 476, 489, 509, 522, 550, 561, 569, 586, 586, 618, 645, 673, 702, 754, 765, 818, 822, 851, 857, 889, 908, 927, 931, 942, 964, 974, 985, 1009, 1022, 1033, 1040, 1045, 1064, 1073, 1083, 1098, 1110, 1120, 1128, 1151, 1154, 1156, 1176, 1179, 1206, 1218, 1228, 1234, 1254, 1277, 1287, 1306, 1326, 1338, 1348, 1355, 1355, 1368, 1377, 1380, 1387, 1399, 1402, 1407, 1410, 1415, 1424, 1427, 1449, 1461, 1465, 1476, 1490, 1497, 1501, 1504, 1509, 1542, 1646, 1663, 2999, 3002, 3015, 3046, 3049, 3055, 3065, 3067, 3070, 3075, 3077, 3103, 3111, 3113, 3128, 3147, 3171, 3202, 3207, 3482, 3485, 3521, 3570, 3574, 3843
Zero-point energy: 10.953 eV
Entropy at 298.15 K (vibrations below 60 cm^-1 counted as 60): 623.1 J/(mol K)
Rotational constants (GHz): 0.405, 0.215, 0.182